**Conformers (calculated, isolated molecules, atoms numbered as in the SMILES, hydrogens last, from a machine-learned potential, ±0.004 eV)**

c1ccc(COc2nncc3ccccc23)cc1:

conformer	shape	ΔE (eV)
1	C3-C4-C5-O6 -106°; C4-C5-O6-C7 79°; C5-O6-C7-N8 5°	0.000
2	C3-C4-C5-O6 -77°; C4-C5-O6-C7 -80°; C5-O6-C7-N8 -7°	0.000
3	C3-C4-C5-O6 111°; C4-C5-O6-C7 -77°; C5-O6-C7-N8 -7°	0.000
4	C3-C4-C5-O6 -90°; C4-C5-O6-C7 -180°; C5-O6-C7-N8 0°	0.009
5	C3-C4-C5-O6 -130°; C4-C5-O6-C7 -179°; C5-O6-C7-N8 -1°	0.014

C(/C=C/[C@H]1CO1)=N/C1CC1:

conformer	shape	ΔE (eV)
1	N7-C1-C2-C3 179°; C2-C3-C4-C5 148°; C1-N7-C8-C9 -147°	0.000
2	N7-C1-C2-C3 179°; C2-C3-C4-C5 -69°; C1-N7-C8-C9 -147°	0.009

C(=C\[C@H]1CO1)/C=N/C1CC1:

conformer	shape	ΔE (eV)
1	C1-C2-C3-C4 -66°; C2-C1-C6-N7 -179°; C6-N7-C8-C9 -146°	0.000
2	C1-C2-C3-C4 38°; C2-C1-C6-N7 -180°; C6-N7-C8-C9 -147°	0.066
3	C1-C2-C3-C4 -69°; C2-C1-C6-N7 -3°; C6-N7-C8-C9 -146°	0.090
4	C1-C2-C3-C4 151°; C2-C1-C6-N7 -180°; C6-N7-C8-C9 3°	0.117
5	C1-C2-C3-C4 -69°; C2-C1-C6-N7 -10°; C6-N7-C8-C9 29°	0.242

O=C(OCBr)OCB(O)O:

conformer	shape	ΔE (eV)
1	O1-C2-O3-C4 -5°; C2-O3-C4-Br5 -84°; O1-C2-O6-C7 -1°; C2-O6-C7-B8 177°; O6-C7-B8-O9 -3°	0.000
2	O1-C2-O3-C4 -6°; C2-O3-C4-Br5 -84°; O1-C2-O6-C7 0°; C2-O6-C7-B8 178°; O6-C7-B8-O9 -1°	0.114
3	O1-C2-O3-C4 2°; C2-O3-C4-Br5 174°; O1-C2-O6-C7 6°; C2-O6-C7-B8 -73°; O6-C7-B8-O9 -129°; hydrogen bond O10-H···O1 1.90 Å	0.117

N[C@H]1OCC[C@@H]1C#Cc1ccccn1:

conformer	shape	ΔE (eV)
1	H15-N1-C2-O3 66°	0.000
2	H15-N1-C2-O3 60°	0.015
3	H15-N1-C2-O3 169°	0.061
4	H15-N1-C2-O3 -176°	0.071
5	H15-N1-C2-O3 -70°	0.107

N[C@H]1C=C1c1ccc(C(F)(F)F)cc1:

conformer	shape	ΔE (eV)
1	H15-N1-C2-C3 94°; C3-C4-C5-C6 174°; C7-C8-C9-F10 -90°	0.000
2	H15-N1-C2-C3 -158°; C3-C4-C5-C6 -1°; C7-C8-C9-F10 -88°	0.025
3	H15-N1-C2-C3 -152°; C3-C4-C5-C6 -1°; C7-C8-C9-F10 -60°	0.038